Relaxed molecules, calculated positions (Å). Atoms in the order of the SMILES, hydrogens last

# CSC(=N)CB(O)O

atom x y z
C1 1.556 0.737 2.095
S2 2.033 1.085 0.393
C3 0.725 0.424 -0.596
N4 0.789 0.528 -1.868
C5 -0.438 -0.249 0.069
B6 -1.583 -0.814 -0.882
O7 -1.562 -0.729 -2.227
O8 -2.629 -1.415 -0.243
H9 2.368 1.131 2.701
H10 1.464 -0.329 2.274
H11 0.636 1.248 2.363
H12 1.630 1.006 -2.183
H13 -0.893 0.446 0.781
H14 -0.070 -1.070 0.689
H15 -0.742 -0.270 -2.493
H16 -3.281 -1.732 -0.874

# C=C[C@@H]1C(=O)NC(=O)[C@@H]1C(C)C

atom x y z
C1 2.057 -0.809 -2.425
C2 1.560 -0.773 -1.192
C3 1.235 0.499 -0.478
C4 1.885 0.609 0.897
O5 2.956 0.189 1.248
N6 1.012 1.338 1.687
C7 -0.227 1.567 1.111
O8 -1.111 2.207 1.623
C9 -0.254 0.822 -0.214
C10 -1.181 -0.407 -0.114
C11 -0.902 -1.260 1.121
C12 -2.645 0.016 -0.149
H13 2.280 -1.746 -2.913
H14 2.262 0.100 -2.976
H15 1.381 -1.701 -0.662
H16 1.663 1.327 -1.051
H17 1.238 1.631 2.624
H18 -0.652 1.486 -0.980
H19 -0.978 -1.008 -1.004
H20 -1.498 -2.172 1.082
H21 0.144 -1.553 1.206
H22 -1.179 -0.725 2.030
H23 -2.884 0.654 0.700
H24 -2.873 0.568 -1.061
H25 -3.290 -0.861 -0.114

# CC#C[C@H]1C=C[C@H](c2ccncc2)C=C1

atom x y z
C1 -1.870 4.952 1.988
C2 -1.444 3.818 1.174
C3 -1.091 2.880 0.503
C4 -0.652 1.730 -0.301
C5 0.796 1.417 -0.036
C6 1.236 0.219 0.344
C7 0.353 -0.977 0.549
C8 0.796 -2.122 -0.341
C9 1.249 -3.327 0.182
C10 1.647 -4.339 -0.687
N11 1.622 -4.228 -2.015
C12 1.183 -3.065 -2.511
C13 0.766 -1.999 -1.728
C14 -1.095 -0.655 0.315
C15 -1.542 0.540 -0.063
H16 -2.715 4.677 2.619
H17 -2.173 5.787 1.360
H18 -1.061 5.287 2.633
H19 -0.751 2.022 -1.354
H20 1.493 2.236 -0.159
H21 2.296 0.071 0.514
H22 0.469 -1.321 1.583
H23 1.296 -3.482 1.252
H24 2.003 -5.283 -0.295
H25 1.166 -2.989 -3.590
H26 0.421 -1.084 -2.191
H27 -1.799 -1.466 0.462
H28 -2.603 0.700 -0.207